Computed electron affinities of radicals (gas phase, 298.15 K, from a machine-learned potential, ±0.5 kcal/mol):

| radical | anion | electron affinity (kcal/mol) |
| --- | --- | --- |
| CC([CH]C(=O)O)[N+](=O)[O-] | CC([CH-]C(=O)O)[N+](=O)[O-] | 58.7 |
| CC(CC([O])=O)[N+](=O)[O-] | CC(CC(=O)[O-])[N+](=O)[O-] | 92.6 |